# Bonds broken and formed (computed, gas phase, 298.15 K, bond dissociation enthalpies in kJ/mol, ±2 kJ/mol)

COCC1COC(=O)C1 + water, O -> COCO + O=C1CCCO1; broken C-C in COCC1COC(=O)C1 360, O-H in water, O 496; formed C-O in COCO 409, C-H in O=C1CCCO1 413; ΔH 856 - 822 = 34 kJ/mol